## Proton affinities, computed (gas phase, 298.15 K, ±0.5 kcal/mol)

### C#CCC(=O)NC[N+](=O)[O-]

ion formed: atom | proton affinity (kcal/mol)
C#CCC(=[OH+])NC[N+](=O)[O-]: O | 198.4

### N#CCNc1cccc(Cc2ccccc2)c1

N#CC[NH2+]c1cccc(Cc2ccccc2)c1: N | 208.9
[NH+]#CCNc1cccc(Cc2ccccc2)c1: N | 202.1

### COC(=S)CSC

COC(=[SH+])CSC: S | 206.9
COC(=S)C[SH+]C: S | 204.8
C[OH+]C(=S)CSC: O | 185.4

### CC(=O)CC=NCNC(C)=O

CC(=O)CC=[NH+]CNC(C)=O: N | 231.7
CC(=O)CC=NCNC(C)=[OH+]: O | 224.0

### O=CC1CCCC1

[OH+]=CC1CCCC1: O | 192.9

### CC(C)C1CC(S)CO1

CC(C)C1CC(S)C[OH+]1: O | 200.1
CC(C)C1CC([SH2+])CO1: S | 194.3